Calculated bond dissociation enthalpies (gas phase, 298.15 K, from a machine-learned potential, ±0.5 kcal/mol)

COc1cnsc1NN

{"bond": "C-H", "radicals_formed": "COc1[c]nsc1NN + hydrogen atom ([H])", "bond_dissociation_enthalpy_kcal_per_mol": 109.4}
{"bond": "C-O", "radicals_formed": "methoxy radical (C[O]) + NNc1[c]cns1", "bond_dissociation_enthalpy_kcal_per_mol": 100.9}
{"bond": "C-H", "radicals_formed": "[CH2]Oc1cnsc1NN + hydrogen atom ([H])", "bond_dissociation_enthalpy_kcal_per_mol": 97.5}
{"bond": "C-N", "radicals_formed": "COc1[c]snc1 + [NH]N", "bond_dissociation_enthalpy_kcal_per_mol": 84.7}
{"bond": "N-H", "radicals_formed": "COc1cnsc1N[NH] + hydrogen atom ([H])", "bond_dissociation_enthalpy_kcal_per_mol": 80.0}
{"bond": "N-H", "radicals_formed": "COc1cnsc1[N]N + hydrogen atom ([H])", "bond_dissociation_enthalpy_kcal_per_mol": 72.2}
{"bond": "C-O", "radicals_formed": "methyl radical ([CH3]) + NNc1sncc1[O]", "bond_dissociation_enthalpy_kcal_per_mol": 51.7}
{"bond": "N-N", "radicals_formed": "COc1cnsc1[NH] + amino radical ([NH2])", "bond_dissociation_enthalpy_kcal_per_mol": 46.5}

CC=CO[Si](C)(C)C

{"bond": "C-O", "radicals_formed": "[CH]=CC + C[Si](C)(C)[O]", "bond_dissociation_enthalpy_kcal_per_mol": 110.5}
{"bond": "C-H", "radicals_formed": "C[C]=CO[Si](C)(C)C + hydrogen atom ([H])", "bond_dissociation_enthalpy_kcal_per_mol": 110.0}
{"bond": "C-H", "radicals_formed": "CC=[C]O[Si](C)(C)C + hydrogen atom ([H])", "bond_dissociation_enthalpy_kcal_per_mol": 107.0}
{"bond": "C-C", "radicals_formed": "methyl radical ([CH3]) + [CH]=CO[Si](C)(C)C", "bond_dissociation_enthalpy_kcal_per_mol": 102.4}
{"bond": "C-H", "radicals_formed": "[CH2][Si](C)(C)OC=CC + hydrogen atom ([H])", "bond_dissociation_enthalpy_kcal_per_mol": 101.3}
{"bond": "O-Si", "radicals_formed": "CC=C[O] + C[Si](C)C", "bond_dissociation_enthalpy_kcal_per_mol": 96.3}
{"bond": "C-Si", "radicals_formed": "CC=CO[Si](C)C + methyl radical ([CH3])", "bond_dissociation_enthalpy_kcal_per_mol": 94.3}
{"bond": "C-H", "radicals_formed": "[CH2]C=CO[Si](C)(C)C + hydrogen atom ([H])", "bond_dissociation_enthalpy_kcal_per_mol": 85.6}

COC(=O)CSCCO

{"bond": "O-H", "radicals_formed": "COC(=O)CSCC[O] + hydrogen atom ([H])", "bond_dissociation_enthalpy_kcal_per_mol": 107.7}
{"bond": "C-O", "radicals_formed": "methoxy radical (C[O]) + O=[C]CSCCO", "bond_dissociation_enthalpy_kcal_per_mol": 100.9}
{"bond": "C-H", "radicals_formed": "[CH2]OC(=O)CSCCO + hydrogen atom ([H])", "bond_dissociation_enthalpy_kcal_per_mol": 100.0}
{"bond": "C-O", "radicals_formed": "[CH2]CSCC(=O)OC + hydroxyl radical ([OH])", "bond_dissociation_enthalpy_kcal_per_mol": 96.3}
{"bond": "C-H", "radicals_formed": "COC(=O)CS[CH]CO + hydrogen atom ([H])", "bond_dissociation_enthalpy_kcal_per_mol": 94.4}
{"bond": "C-H", "radicals_formed": "COC(=O)CSC[CH]O + hydrogen atom ([H])", "bond_dissociation_enthalpy_kcal_per_mol": 91.1}
{"bond": "C-H", "radicals_formed": "COC(=O)[CH]SCCO + hydrogen atom ([H])", "bond_dissociation_enthalpy_kcal_per_mol": 88.8}
{"bond": "C-C", "radicals_formed": "CO[C]=O + [CH2]SCCO", "bond_dissociation_enthalpy_kcal_per_mol": 86.0}
{"bond": "C-O", "radicals_formed": "methyl radical ([CH3]) + [O]C(=O)CSCCO", "bond_dissociation_enthalpy_kcal_per_mol": 83.8}
{"bond": "C-C", "radicals_formed": "[CH2]SCC(=O)OC + [CH2]O", "bond_dissociation_enthalpy_kcal_per_mol": 82.4}
{"bond": "C-S", "radicals_formed": "COC(=O)C[S] + [CH2]CO", "bond_dissociation_enthalpy_kcal_per_mol": 77.9}
{"bond": "C-S", "radicals_formed": "[CH2]C(=O)OC + OCC[S]", "bond_dissociation_enthalpy_kcal_per_mol": 70.0}